Conformers of F[C@H]1CC[C@@]2(OCN3CCCO[C@H]4CCN[C@H]4C3)CCC[C@H]2C1 (calculated, gas phase, atoms numbered as in the SMILES, hydrogens last, ±0.4 kJ/mol)

conformer,shape,relative energy (kJ/mol)
1,C4-C5-O6-C7 -172°; C5-O6-C7-N8 94°; O6-C7-N8-C9 67°; F1 on C2 axial; O6 on C5 axial; C19 on C5 equatorial; C21 on C22 axial,0.00
2,C4-C5-O6-C7 50°; C5-O6-C7-N8 73°; O6-C7-N8-C9 66°; F1 on C2 axial; O6 on C5 axial; C19 on C5 equatorial; C21 on C22 axial,0.07
3,C4-C5-O6-C7 -153°; C5-O6-C7-N8 -66°; O6-C7-N8-C9 166°; F1 on C2 axial; O6 on C5 axial; C19 on C5 equatorial; C21 on C22 axial,4.56
4,C4-C5-O6-C7 40°; C5-O6-C7-N8 65°; O6-C7-N8-C9 69°,10.32
5,C4-C5-O6-C7 -169°; C5-O6-C7-N8 -169°; O6-C7-N8-C9 167°; F1 on C2 axial; O6 on C5 axial; C19 on C5 equatorial; C21 on C22 axial,13.15